Computed enthalpies of isomers (isolated molecules, 298.15 K):

C14H11NO2 (±1.1 kJ/mol)

| isomer | ΔH relative to the lowest isomer listed (kJ/mol) |
| --- | --- |
| CC#CCOC(=O)/C=C\c1ccc(C#N)cc1 | 17 |
| CC#CCOC(=O)/C=C/c1ccc(C#N)cc1 | 0 |

C8H10O2 (±1.9 kJ/mol)

| isomer | ΔH relative to the lowest isomer listed (kJ/mol) |
| --- | --- |
| C#C/C=C\[C@@H](C=O)COC | 270 |
| CC#CC(=C=O)CCOC | 257 |
| C=CC[C@@H]1C=C1CC(=O)O | 206 |
| CC#CC(CC=O)CC=O | 175 |
| C=CC=C=CCOC(C)=O | 145 |
| OCc1cocc1C1CC1 | 134 |
| C=CCCC(=C=O)C(C)=O | 81 |
| OCc1cccc(CO)c1 | 0 |

C3H7BrO2S (±1.4 kJ/mol)

| isomer | ΔH relative to the lowest isomer listed (kJ/mol) |
| --- | --- |
| C[S@@](=O)COCBr | 147 |
| C[S@@](=O)[C@@H](Br)CO | 100 |
| C[S@@](=O)[C@H](O)CBr | 89 |
| CS(=O)(=O)CCBr | 45 |
| C[C@@H](Br)S(C)(=O)=O | 44 |
| CSCC(O)(O)Br | 0 |

C11H17NO (±1 kJ/mol)

| isomer | ΔH relative to the lowest isomer listed (kJ/mol) |
| --- | --- |
| CC(=O)N/C=C/C=C\C=C/C(C)C | 8 |
| CC(=O)N/C=C/C=C\C=C\C(C)C | 3 |
| CC(=O)N/C=C/C=C/C=C\C(C)C | 2 |
| CC(=O)N/C=C/C=C/C=C/C(C)C | 0 |

C6H9NO4S (±0.9 kJ/mol)

| isomer | ΔH relative to the lowest isomer listed (kJ/mol) |
| --- | --- |
| C[S@@](=O)[C@@H]1C(=O)NC(=O)[C@@H]1CO | 7 |
| C[S@@](=O)[C@@H]1C(=O)NC(=O)[C@H]1CO | 5 |
| C[S@@](=O)[C@H]1C(=O)NC(=O)[C@H]1CO | 4 |
| C[S@@](=O)[C@H]1C(=O)NC(=O)[C@@H]1CO | 0 |

C7H9NO4 (±2 kJ/mol)

| isomer | ΔH relative to the lowest isomer listed (kJ/mol) |
| --- | --- |
| O=[N+]([O-])[C@@H](CO)Cc1ccco1 | 406 |
| NC(=O)COC(=O)/C=C/[C@@H]1CO1 | 190 |
| O=C(O)N(CCO)c1ccco1 | 113 |
| NC(=O)/C=C\[C@@H](C=O)CC(=O)O | 52 |
| CC(=O)[C@@H]1C(=O)NC(=O)[C@H]1CO | 0 |